**Computed bond strengths (isolated molecules, 298.15 K, some bonds left out, ±0.019 eV)**

**CCN=CC=CN**

bond: radicals formed; bond dissociation enthalpy (eV)
- C-C: methyl radical, [CH3] + [CH2]N=CC=CN; 3.173
- C-N: ethyl radical, [CH2]C + [N]=CC=CN; 3.350
- C-C: [CH]=NCC + [CH]=CN; 4.856
- C-N: [CH]=CC=NCC + amino radical, [NH2]; 4.731
- C-H: [CH2]CN=CC=CN + hydrogen atom, [H]; 4.427
- C-H: C[CH]N=CC=CN + hydrogen atom, [H]; 3.666
- C-H: CCN=[C]C=CN + hydrogen atom, [H]; 4.260
- C-H: CCN=C[C]=CN + hydrogen atom, [H]; 5.030
- C-H: CCN=CC=[C]N + hydrogen atom, [H]; 4.754
- N-H: CCN=CC=C[NH] + hydrogen atom, [H]; 3.935

**CN(C)C=CC=N**

- C-N: methyl radical, [CH3] + C[N]C=CC=N; 2.951
- C-N: C[N]C + [CH]=CC=N; 4.300
- C-C: [CH]=CN(C)C + [CH]=N; 4.648
- C-H: [CH2]N(C)C=CC=N + hydrogen atom, [H]; 3.926
- C-H: CN(C)[C]=CC=N + hydrogen atom, [H]; 4.644
- C-H: CN(C)C=[C]C=N + hydrogen atom, [H]; 4.886
- C-H: CN(C)C=C[C]=N + hydrogen atom, [H]; 4.141
- N-H: CN(C)C=CC=[N] + hydrogen atom, [H]; 3.954

**CN(C)C=CC=NS**

- C-N: methyl radical, [CH3] + C[N]C=CC=NS; 2.785
- C-N: C[N]C + [CH]=CC=NS; 4.319
- C-C: [CH]=CN(C)C + [CH]=NS; 4.793
- N-S: CN(C)C=CC=[N] + sulfanyl radical, [SH]; 2.550
- C-H: [CH2]N(C)C=CC=NS + hydrogen atom, [H]; 3.925
- C-H: CN(C)[C]=CC=NS + hydrogen atom, [H]; 4.648
- C-H: CN(C)C=[C]C=NS + hydrogen atom, [H]; 4.507
- S-H: CN(C)C=CC=N[S] + hydrogen atom, [H]; 3.266